## Reaction energies (calculated, gas phase, 298.15 K, machine-learned potential, ±0.02 eV)

| reaction | type | reaction enthalpy (eV) |
| --- | --- | --- |
| COC(=O)CCCN + ClCl (chlorine) → COC(=O)CC(Cl)CN + Cl (hydrogen chloride) | chlorination of a saturated carbon | -1.327 |
| COC(=O)CCCN + O (water) → CO (methanol) + NCCCC(=O)O | hydrolysis of the C(=O)-O bond | 0.213 |
| COC(=O)CCON=O + O (water) → COC(=O)CCO + O=NO | hydrolysis of the nitrite | 0.131 |
| COC(=O)CCON=O + ClCl (chlorine) → COC(=O)CC(Cl)ON=O + Cl (hydrogen chloride) | chlorination of a saturated carbon | -1.328 |
| COC(=O)CCS(C)=O + ClCl (chlorine) → COC(=O)CC(Cl)S(C)=O + Cl (hydrogen chloride) | chlorination of a saturated carbon | -1.204 |
| COC(=O)CCS(C)=O + C (methane) → CCS(C)=O + COC(C)=O (methyl acetate) | exchange of groups with methane | 0.103 |
| COC(=O)CC[SiH3] + O (water) → CO (methanol) + O=C(O)CC[SiH3] | hydrolysis of the C(=O)-O bond | 0.210 |
| COC(=O)CC[SiH3] + C (methane) → CCC[SiH3] + COC=O (methyl formate) | exchange of groups with methane | 0.417 |
| COCCBr + N (ammonia) → COCCN + Br (hydrogen bromide) | exchange of bromine for amino | 0.179 |
| COCCBr + C (methane) → CBr (bromomethane) + CCOC | exchange of groups with methane | 0.139 |
| COCCC#N + ClCl (chlorine) → COC(Cl)CC#N + Cl (hydrogen chloride) | chlorination of a saturated carbon | -1.420 |
| COCCC#N + C (methane) → CCC#N + COC (dimethyl ether) | exchange of groups with methane | 0.216 |